## Calculated acidities of CCNC(=O)C(N)N (gas phase, 298.15 K, from a machine-learned potential, ±0.02 eV)

| ion formed | atom | deprotonation enthalpy (eV) |
| --- | --- | --- |
| CC[N-]C(=O)C(N)N | N | 15.457 |
| CCNC(=O)C([NH-])N | N | 16.329 |
| CCNC(=O)[C-](N)N | C | 16.456 |